Vibrations, calculated (gas phase, harmonic)

**COC(=O)[C@@]1(S(=O)(=O)C2CCCCC2)CC[C@]2(Cl)NC[C@H]12, C14H22ClNO4S**

Frequencies (harmonic, cm-1): 30, 43, 47, 65, 78, 104, 120, 127, 155, 163, 180, 188, 212, 228, 236, 254, 279, 289, 305, 332, 342, 348, 358, 373, 420, 436, 453, 457, 482, 495, 551, 574, 622, 662, 710, 733, 768, 796, 804, 838, 847, 867, 880, 900, 910, 911, 929, 944, 967, 986, 1008, 1024, 1026, 1038, 1045, 1055, 1067, 1070, 1099, 1120, 1123, 1160, 1164, 1167, 1178, 1185, 1200, 1210, 1217, 1233, 1234, 1250, 1253, 1291, 1300, 1305, 1311, 1324, 1336, 1339, 1348, 1358, 1362, 1370, 1379, 1389, 1391, 1395, 1398, 1478, 1490, 1492, 1493, 1495, 1497, 1501, 1504, 1507, 1514, 1536, 1770, 3022, 3024, 3029, 3039, 3050, 3068, 3070, 3071, 3080, 3080, 3082, 3083, 3088, 3115, 3120, 3129, 3132, 3151, 3157, 3159, 3188, 3549
Zero-point energy: 947 kJ/mol
Entropy at 298.15 K (vibrations below 60 cm^-1 counted as 60): 615.7 J/(mol K)
Rotational constants (GHz): 0.419, 0.200, 0.176

**COC(=O)[C@@]1(S(=O)(=O)N[C@@H]2CC[C@H]([Si](C)(C)C)C2)CCCN1, C14H28N2O4SSi**

Frequencies (harmonic, cm-1): 13, 25, 34, 48, 52, 70, 79, 89, 114, 127, 150, 152, 154, 159, 168, 179, 194, 201, 204, 209, 216, 222, 256, 286, 290, 300, 312, 327, 342, 352, 357, 404, 442, 465, 490, 529, 557, 584, 602, 624, 656, 673, 680, 698, 702, 717, 735, 760, 763, 779, 818, 844, 858, 866, 873, 880, 889, 907, 920, 933, 935, 943, 945, 988, 992, 1011, 1029, 1038, 1042, 1072, 1085, 1093, 1130, 1136, 1182, 1185, 1188, 1202, 1217, 1219, 1227, 1248, 1267, 1276, 1285, 1287, 1288, 1293, 1298, 1319, 1322, 1336, 1340, 1349, 1356, 1359, 1379, 1394, 1459, 1460, 1460, 1466, 1471, 1473, 1476, 1480, 1485, 1488, 1495, 1498, 1502, 1504, 1504, 1511, 1524, 1756, 3014, 3018, 3024, 3024, 3025, 3042, 3042, 3048, 3051, 3068, 3084, 3094, 3096, 3100, 3103, 3106, 3107, 3108, 3109, 3110, 3118, 3119, 3144, 3152, 3166, 3188, 3552, 3582
Zero-point energy: 1113 kJ/mol
Entropy at 298.15 K (vibrations below 60 cm^-1 counted as 60): 713.5 J/(mol K)
Rotational constants (GHz): 0.386, 0.170, 0.149

**COC(=O)[C@@]1(S(=O)(=O)N[C@H]2CC[C@@H]([Si](C)(C)C)C2)CCCN1, C14H28N2O4SSi**

Frequencies (harmonic, cm-1): 12, 18, 27, 42, 50, 67, 73, 84, 101, 115, 139, 142, 149, 151, 158, 162, 168, 177, 195, 206, 210, 221, 235, 271, 273, 287, 320, 324, 339, 356, 366, 375, 439, 445, 481, 494, 548, 562, 609, 627, 636, 667, 675, 698, 701, 707, 734, 762, 770, 796, 805, 835, 858, 861, 875, 887, 902, 909, 924, 929, 940, 953, 968, 990, 998, 1006, 1014, 1069, 1072, 1091, 1120, 1130, 1137, 1171, 1183, 1187, 1192, 1216, 1216, 1218, 1234, 1241, 1273, 1279, 1287, 1288, 1290, 1295, 1299, 1319, 1323, 1333, 1341, 1343, 1353, 1372, 1376, 1396, 1458, 1458, 1460, 1460, 1470, 1471, 1472, 1477, 1480, 1490, 1492, 1496, 1498, 1502, 1504, 1517, 1534, 1767, 2993, 2996, 3005, 3025, 3025, 3025, 3040, 3055, 3068, 3071, 3082, 3084, 3092, 3103, 3105, 3107, 3108, 3108, 3109, 3110, 3117, 3122, 3136, 3145, 3152, 3188, 3542, 3587
Zero-point energy: 1111 kJ/mol
Entropy at 298.15 K (vibrations below 60 cm^-1 counted as 60): 727.0 J/(mol K)
Rotational constants (GHz): 0.411, 0.132, 0.128

**COC(=O)[C@@]1(S(=O)(=O)N[C@H]2CC[C@H]([Si](C)(C)C)C2)CCCN1, C14H28N2O4SSi**

Frequencies (harmonic, cm-1): 14, 17, 21, 43, 50, 59, 77, 81, 89, 112, 139, 146, 149, 157, 160, 168, 172, 185, 200, 202, 208, 219, 258, 275, 290, 308, 318, 325, 334, 343, 380, 392, 463, 485, 493, 545, 578, 579, 602, 635, 664, 676, 697, 698, 700, 722, 739, 763, 771, 805, 809, 836, 857, 861, 863, 872, 905, 907, 919, 929, 932, 940, 956, 968, 1000, 1005, 1019, 1052, 1060, 1063, 1077, 1084, 1128, 1141, 1172, 1184, 1186, 1202, 1215, 1223, 1228, 1255, 1261, 1286, 1287, 1288, 1291, 1295, 1297, 1308, 1320, 1332, 1336, 1344, 1354, 1356, 1374, 1388, 1458, 1459, 1460, 1460, 1471, 1471, 1471, 1477, 1482, 1484, 1493, 1497, 1500, 1502, 1506, 1518, 1519, 1777, 3011, 3025, 3025, 3026, 3029, 3042, 3049, 3049, 3058, 3069, 3077, 3078, 3106, 3108, 3108, 3108, 3110, 3110, 3113, 3114, 3116, 3124, 3138, 3144, 3152, 3189, 3523, 3557
Zero-point energy: 1112 kJ/mol
Entropy at 298.15 K (vibrations below 60 cm^-1 counted as 60): 724.0 J/(mol K)
Rotational constants (GHz): 0.487, 0.121, 0.115

**COC(=O)[C@@]1(S(N)(=O)=O)CC[C@@]2(C(C)=O)CC[C@@H](Cl)[C@H]2CN1, C13H21ClN2O5S**

Frequencies (harmonic, cm-1): 22, 45, 58, 74, 75, 99, 107, 122, 128, 137, 161, 162, 194, 204, 218, 234, 250, 269, 282, 291, 302, 328, 359, 365, 369, 389, 413, 443, 465, 475, 490, 495, 528, 551, 559, 572, 598, 614, 642, 644, 666, 719, 761, 790, 824, 853, 872, 876, 911, 918, 946, 951, 985, 987, 1003, 1014, 1030, 1034, 1049, 1076, 1092, 1096, 1112, 1126, 1166, 1177, 1184, 1193, 1207, 1214, 1220, 1227, 1248, 1264, 1286, 1296, 1304, 1315, 1334, 1339, 1344, 1362, 1378, 1392, 1396, 1409, 1420, 1424, 1474, 1477, 1485, 1489, 1492, 1494, 1497, 1501, 1504, 1513, 1527, 1593, 1758, 1762, 3020, 3050, 3050, 3052, 3056, 3067, 3068, 3071, 3085, 3092, 3104, 3120, 3126, 3128, 3128, 3158, 3162, 3190, 3522, 3523, 3649
Zero-point energy: 924 kJ/mol
Entropy at 298.15 K (vibrations below 60 cm^-1 counted as 60): 644.8 J/(mol K)
Rotational constants (GHz): 0.368, 0.190, 0.157

**COC(=O)[C@@]1(S(N)(=O)=O)CC[C@@]2(C(C)=O)CC[C@H](Cl)[C@@H]2CN1, C13H21ClN2O5S**

Frequencies (harmonic, cm-1): 40, 47, 63, 71, 81, 94, 106, 116, 144, 150, 163, 174, 183, 206, 222, 230, 238, 256, 288, 294, 302, 320, 334, 347, 359, 390, 416, 435, 437, 458, 477, 518, 528, 557, 582, 600, 623, 624, 659, 678, 704, 754, 772, 793, 834, 838, 848, 892, 896, 934, 938, 956, 983, 1001, 1011, 1025, 1032, 1041, 1053, 1066, 1105, 1121, 1127, 1136, 1138, 1161, 1184, 1195, 1200, 1212, 1225, 1227, 1236, 1265, 1279, 1283, 1309, 1317, 1334, 1346, 1350, 1370, 1375, 1390, 1392, 1400, 1413, 1419, 1476, 1478, 1485, 1486, 1492, 1497, 1498, 1502, 1505, 1508, 1532, 1617, 1757, 1774, 2979, 3034, 3047, 3049, 3053, 3053, 3068, 3070, 3082, 3104, 3119, 3122, 3125, 3134, 3139, 3153, 3160, 3186, 3506, 3525, 3604
Zero-point energy: 925 kJ/mol
Entropy at 298.15 K (vibrations below 60 cm^-1 counted as 60): 643.1 J/(mol K)
Rotational constants (GHz): 0.426, 0.186, 0.168